Conformers, computed (gas phase, atoms numbered as in the SMILES, hydrogens last, ±0.004 eV)

CC(C)(C)c1cccc(C(=O)N(C(N)=O)[C@H]2C[C@H]3CSC[C@@H]3N2)c1

| conformer | shape | relative energy (eV) |
| --- | --- | --- |
| 1 | C1-C2-C5-C6 0°; C8-C9-C10-O11 -138°; C9-C10-N12-C13 -159°; C10-N12-C13-N14 -12°; N12-C13-N14-H37 175°; hydrogen bond N14-H···O11 1.83 Å | 0.000 |
| 2 | C1-C2-C5-C6 178°; C8-C9-C10-O11 -41°; C9-C10-N12-C13 149°; C10-N12-C13-N14 6°; N12-C13-N14-H37 16°; hydrogen bond N14-H···O11 1.87 Å | 0.056 |
| 3 | C1-C2-C5-C6 -179°; C8-C9-C10-O11 -33°; C9-C10-N12-C13 -38°; C10-N12-C13-N14 160°; N12-C13-N14-H37 -10°; hydrogen bond N14-H···N23 2.01 Å | 0.119 |
| 4 | C1-C2-C5-C6 -179°; C8-C9-C10-O11 133°; C9-C10-N12-C13 151°; C10-N12-C13-N14 9°; N12-C13-N14-H37 -178°; hydrogen bond N14-H···O11 1.86 Å | 0.127 |
| 5 | C1-C2-C5-C6 -2°; C8-C9-C10-O11 -135°; C9-C10-N12-C13 -138°; C10-N12-C13-N14 -31°; N12-C13-N14-H37 7°; hydrogen bond N14-H···O11 1.87 Å; hydrogen bond N23-H···O15 2.01 Å | 0.211 |

CC(C)(C)c1cccc(C(=O)N(C(N)=O)[C@H]2C[C@@H]3CSC[C@H]3N2)c1

| conformer | shape | relative energy (eV) |
| --- | --- | --- |
| 1 | C1-C2-C5-C6 -56°; C8-C9-C10-O11 39°; C9-C10-N12-C13 -161°; C10-N12-C13-N14 -11°; N12-C13-N14-H37 175°; hydrogen bond N14-H···O11 1.83 Å; hydrogen bond N23-H···O15 2.18 Å | 0.000 |
| 2 | C1-C2-C5-C6 0°; C8-C9-C10-O11 -136°; C9-C10-N12-C13 -162°; C10-N12-C13-N14 -11°; N12-C13-N14-H37 175°; hydrogen bond N14-H···O11 1.82 Å; hydrogen bond N23-H···O15 2.18 Å | 0.034 |
| 3 | C1-C2-C5-C6 -57°; C8-C9-C10-O11 -112°; C9-C10-N12-C13 -154°; C10-N12-C13-N14 5°; N12-C13-N14-H37 -23°; hydrogen bond N14-H···O11 1.88 Å | 0.113 |
| 4 | C1-C2-C5-C6 59°; C8-C9-C10-O11 -32°; C9-C10-N12-C13 -38°; C10-N12-C13-N14 162°; N12-C13-N14-H37 -179°; hydrogen bond N14-H···N23 2.03 Å | 0.126 |

CC(C)(C)c1cccc(C(=O)Nc2cn[nH]c2CCO)c1

| conformer | shape | relative energy (eV) |
| --- | --- | --- |
| 1 | C1-C2-C5-C6 -118°; C8-C9-C10-O11 15°; C9-C10-N12-C13 178°; C10-N12-C13-C14 -16°; N16-C17-C18-C19 -111°; hydrogen bond N12-H···O20 2.00 Å | 0.000 |
| 2 | C1-C2-C5-C6 119°; C8-C9-C10-O11 -22°; C9-C10-N12-C13 177°; C10-N12-C13-C14 -13°; N16-C17-C18-C19 -102°; hydrogen bond N12-H···O20 2.27 Å | 0.019 |
| 3 | C1-C2-C5-C6 -179°; C8-C9-C10-O11 160°; C9-C10-N12-C13 -176°; C10-N12-C13-C14 129°; N16-C17-C18-C19 41°; hydrogen bond N16-H···O20 2.17 Å | 0.022 |
| 4 | C1-C2-C5-C6 179°; C8-C9-C10-O11 -156°; C9-C10-N12-C13 178°; C10-N12-C13-C14 14°; N16-C17-C18-C19 -47°; hydrogen bond N16-H···O20 2.22 Å | 0.093 |
| 5 | C1-C2-C5-C6 2°; C8-C9-C10-O11 27°; C9-C10-N12-C13 -180°; C10-N12-C13-C14 4°; N16-C17-C18-C19 45°; hydrogen bond N16-H···O20 2.21 Å | 0.107 |